Interaction energies (computed, isolated molecules, molecules kept rigid in the shapes that they have in contact, zero with the same shapes far apart, machine-learned potential, ±0.1 kcal/mol):

C=CC[C@@H]1CS1 and ethanol, CCO, S···H

distance (Å),interaction energy (kcal/mol)
2.06,-2.7
2.26,-5.3
2.46,-5.8
2.66,-5.5
2.86,-4.8
3.16,-3.7
3.46,-2.7
3.96,-1.6
4.46,-0.9
5.46,-0.3
6.46,-0.1
8.46,0.0

dimethylamine, CNC and bromomethane, CBr, N···Br

distance (Å),interaction energy (kcal/mol)
3.20,-2.2
3.40,-3.8
3.60,-4.2
3.80,-4.0
4.00,-3.5
4.30,-2.7
4.60,-2.0
5.10,-1.2
5.60,-0.8
6.60,-0.3
7.60,-0.2
9.60,-0.1

C=C[C@@H]1C[C@@H]1O and ethane, CC, H···C

distance (Å),interaction energy (kcal/mol)
2.14,-1.1
2.34,-2.2
2.54,-2.4
2.74,-2.3
2.94,-2.0
3.24,-1.5
3.54,-1.1
4.04,-0.7
4.54,-0.4
5.54,-0.2
6.54,-0.1
8.54,0.0

benzene, c1ccccc1 and acetamide, CC(N)=O, C···C

distance (Å),interaction energy (kcal/mol)
2.97,-1.9
3.17,-3.8
3.37,-4.2
3.57,-4.0
3.77,-3.5
4.07,-2.7
4.37,-2.0
4.87,-1.3
5.37,-0.8
6.37,-0.4
7.37,-0.2
9.37,-0.1

C[C@@H](O)[C@@H](N)O and methanol, CO, H···O

distance (Å),interaction energy (kcal/mol)
1.55,-5.8
1.75,-10.0
1.95,-10.9
2.15,-10.4
2.35,-9.2
2.65,-7.3
2.95,-5.5
3.45,-3.4
3.95,-2.1
4.95,-0.9
5.95,-0.4
7.95,-0.1

CN1CCCO1 and fluoroform, FC(F)F, N···H

distance (Å),interaction energy (kcal/mol)
1.87,-2.4
2.07,-4.6
2.27,-5.0
2.47,-4.8
2.67,-4.2
2.97,-3.3
3.27,-2.5
3.77,-1.6
4.27,-1.0
5.27,-0.5
6.27,-0.3
8.27,-0.1